Computed isomers (gas phase, 298.15 K, ±1 kJ/mol)

C15H16O

isomer	enthalpy above the lowest of these (kJ/mol)
Cc1ccc([C@@H]2CC[C@H]2c2ccco2)cc1	0
Cc1ccc([C@@H]2CC[C@@H]2c2ccco2)cc1	7

C6H7BrO2

isomer	enthalpy above the lowest of these (kJ/mol)
O=C(O)C/C=C\C=C\Br	7
O=C(O)C/C=C/C=C/Br	3
O=C(O)C/C=C\C=C/Br	6
O=C(O)C/C=C/C=C\Br	0

C16H19N5O2S

isomer	enthalpy above the lowest of these (kJ/mol)
O=C(O[C@@H](S[C@H]1CNCN1)c1ccccc1)[C@H]1CCc2n[nH]nc21	4
O=C(O[C@@H](S[C@@H]1CNCN1)c1ccccc1)[C@@H]1CCc2n[nH]nc21	0
O=C(O[C@@H](S[C@H]1CNCN1)c1ccccc1)[C@@H]1CCc2n[nH]nc21	5
O=C(O[C@@H](S[C@@H]1CNCN1)c1ccccc1)[C@H]1CCc2n[nH]nc21	1

C10H13NO2

isomer	enthalpy above the lowest of these (kJ/mol)
CC(=O)N[C@@H]1CC[C@H]1c1ccco1	0
CC(=O)N[C@@H]1CC[C@@H]1c1ccco1	1